Electron affinities of radicals (computed, isolated molecules, 298.15 K, ±0.02 eV):

radical: anion, electron affinity (eV)
FC(F)(F)c1ccc([S])nn1: FC(F)(F)c1ccc([S-])nn1, 3.359